# Bond dissociation enthalpies of CC(C)N1C=CC=CC1, calculated (isolated molecules, 298.15 K, machine-learned potential, ±0.5 kcal/mol)

bond,radicals formed,bond dissociation enthalpy (kcal/mol)
C-C,[CH3] + C[CH]N1C=CC=CC1,78.3
C-N,C[CH]C + C1=CC[N]C=C1,60.0
C-H,[CH2]C(C)N1C=CC=CC1 + [H],101.3
C-H,C[C](C)N1C=CC=CC1 + [H],90.2
C-H,CC(C)N1[C]=CC=CC1 + [H],106.7
C-H,CC(C)N1C=[C]C=CC1 + [H],115.6
C-H,CC(C)N1C=C[C]=CC1 + [H],110.9
C-H,CC(C)N1C=CC=[C]C1 + [H],111.9
C-H,CC(C)N1[CH]C=CC=C1 + [H],67.6